Calculated proton affinities (isolated molecules, 298.15 K, ±0.5 kcal/mol)

ONc1cc(F)cnn1

ion formed: atom | proton affinity (kcal/mol)
ONc1cc(F)cn[nH+]1: N | 220.5
ONc1cc(F)c[nH+]n1: N | 216.8
O[NH2+]c1cc(F)cnn1: N | 194.4

ONc1cc(S)co1

O[NH2+]c1cc(S)co1: N | 197.7
ONc1cc([SH2+])co1: S | 185.8